# Geometry (computed, isolated molecules, Å, at the energy minimum)

## [SiH3][N@@]1C[C@H]1c1ccc(Cl)cc1, C8H10ClNSi

21
[SiH3][N@@]1C[C@H]1c1ccc(Cl)cc1 C8H10ClNSi
H 2.002 1.535 0.477
H 0.317 -2.145 -1.047
Si 1.637 -2.012 -0.386
H 1.224 0.227 -2.221
H -1.978 -0.372 2.788
C -2.672 0.403 0.914
H -0.723 1.462 -1.628
H 0.411 -0.119 2.182
C 1.953 0.535 -1.479
C -2.333 0.922 -0.327
H 1.525 -2.463 1.013
C -0.357 0.173 1.478
C 0.011 0.678 0.229
H 2.796 1.094 -1.862
Cl -4.341 0.222 1.336
H 2.611 -2.843 -1.114
H -3.110 1.214 -1.018
C 1.459 0.802 -0.109
C -0.990 1.056 -0.662
N 2.252 -0.396 -0.391
C -1.693 0.027 1.826

Rotational constants (GHz): 2.005, 0.410, 0.381

## [SiH3][N@@]1C[C@H]1c1ccncc1, C7H10N2Si

20
[SiH3][N@@]1C[C@H]1c1ccncc1 C7H10N2Si
H -0.074 0.278 -2.293
C -0.774 0.134 -1.482
H 1.113 -2.035 0.359
C -1.442 0.368 0.789
Si 1.739 -1.145 1.364
H -1.268 0.692 1.807
C 2.070 0.893 -0.536
H 3.115 -1.609 1.611
C -0.478 0.575 -0.197
H 2.030 0.116 -1.292
H -3.385 -0.445 1.206
H 2.819 1.657 -0.697
H -2.239 -0.844 -2.712
C 0.807 1.247 0.151
C -2.627 -0.271 0.453
C -1.992 -0.493 -1.718
N 1.853 0.504 0.855
H 0.699 2.266 0.504
H 0.949 -1.184 2.606
N -2.915 -0.704 -0.778

Rotational constants (GHz): 2.232, 0.786, 0.701

## c1ccc(C[C@@H]2C[N@]2[C@@H]2CO2)cc1, C11H13NO

26
c1ccc(C[C@@H]2C[N@]2[C@@H]2CO2)cc1 C11H13NO
C -0.737 1.286 1.427
H -0.593 2.103 3.449
H -2.788 -2.046 -1.474
C 0.358 -0.942 -0.824
H -2.005 -1.730 -3.802
C -1.242 1.577 2.759
C -0.938 -1.404 -0.599
H 1.797 -0.424 -2.331
C 0.790 -0.774 -2.140
H -2.305 1.675 2.931
H 2.377 2.333 1.927
C 1.519 0.880 0.456
H -1.433 1.145 0.610
C 1.698 1.504 1.793
C -1.786 -1.687 -1.666
H 2.235 -1.091 0.190
C -1.347 -1.511 -2.973
C -0.054 -1.054 -3.208
C 1.266 -0.605 0.332
H 1.564 0.848 2.645
H 2.059 1.316 -0.376
H -1.281 -1.537 0.419
H 0.841 -0.986 1.259
N 0.512 1.796 0.995
H 0.297 -0.919 -4.221
O -0.803 0.248 2.422

Rotational constants (GHz): 1.611, 0.534, 0.448

## c1ccc(CN2CC2)cc1, C9H11N

21
c1ccc(CN2CC2)cc1 C9H11N
H -1.451 1.227 0.535
H 2.240 -3.119 1.810
H 1.846 -3.018 -0.631
H -2.009 2.781 -1.046
C 0.442 -1.404 -0.499
H 0.307 2.531 -0.204
H -1.446 2.609 -2.779
C 0.003 -0.575 1.712
C 0.118 2.246 -1.233
C -0.233 -0.518 0.341
H -0.508 0.117 2.370
H 1.062 -1.540 3.309
N -0.720 1.073 -1.453
C 1.551 -2.393 1.402
C -1.270 2.393 -1.736
H 0.274 -1.348 -1.565
C -1.220 0.467 -0.226
H 0.953 2.357 -1.908
H -2.155 -0.042 -0.470
C 0.888 -1.509 2.243
C 1.328 -2.336 0.029

Rotational constants (GHz): 3.645, 0.763, 0.701

## c1ccc(N2CC2)cc1, C8H9N

18
c1ccc(N2CC2)cc1 C8H9N
C -0.570 2.078 0.800
N 1.190 -0.743 -0.827
C -1.099 1.458 1.927
H -0.729 3.135 0.640
C 0.378 -0.016 0.068
H 1.325 -2.780 -1.513
C 0.639 -1.950 -1.425
C 0.842 -0.725 -2.240
C 0.164 1.348 -0.127
C -0.151 -0.639 1.198
C -0.885 0.097 2.120
H -1.290 -0.396 2.993
H 0.025 -1.695 1.351
H -0.381 -2.204 -1.167
H 0.582 1.831 -1.000
H -1.670 2.027 2.646
H 1.675 -0.658 -2.924
H -0.045 -0.170 -2.520

Rotational constants (GHz): 4.238, 1.214, 0.987

## c1ccc(N2C[C@@H]2[C@@H]2CO2)cc1, C10H11NO

23
c1ccc(N2C[C@@H]2[C@@H]2CO2)cc1 C10H11NO
C -0.901 -0.415 1.827
C 0.984 -2.225 -2.551
C -0.176 0.801 1.374
H -1.217 -2.594 0.009
H 0.811 0.931 -1.308
C -0.266 -0.753 -0.534
H 1.928 -0.372 -3.087
N -0.955 0.009 0.434
H 1.055 3.233 0.873
H -0.428 4.286 1.136
C 0.620 -0.129 -1.412
H -1.780 2.239 1.693
C 0.080 3.351 1.329
C 1.241 -0.865 -2.413
H -1.825 -0.316 2.378
O -0.010 2.882 2.679
H -0.301 -1.287 2.055
H -0.108 -3.901 -1.773
C 0.099 -2.845 -1.675
C -0.699 2.160 1.658
H 0.904 0.723 1.309
C -0.524 -2.116 -0.670
H 1.469 -2.795 -3.330

Rotational constants (GHz): 2.539, 0.494, 0.428